Computed bond dissociation enthalpies (isolated molecules, 298.15 K, ±3 kJ/mol):

CC(=O)Oc1cc(Cc2ccccc2)no1:

| bond | radicals formed | bond dissociation enthalpy (kJ/mol) |
| --- | --- | --- |
| C-C | methyl radical ([CH3]) + O=[C]Oc1cc(Cc2ccccc2)no1 | 402.8 |
| C-O | acetyl radical (C[C]=O) + [O]c1cc(Cc2ccccc2)no1 | 271.6 |
| C-O | CC([O])=O + [c]1cc(Cc2ccccc2)no1 | 440.2 |
| C-C | CC(=O)Oc1c[c]no1 + benzyl radical ([CH2]c1ccccc1) | 405.7 |
| C-C | [CH2]c1cc(OC(C)=O)on1 + phenyl radical ([c]1ccccc1) | 394.4 |
| C-H | [CH2]C(=O)Oc1cc(Cc2ccccc2)no1 + hydrogen atom ([H]) | 410.9 |
| C-H | CC(=O)Oc1[c]c(Cc2ccccc2)no1 + hydrogen atom ([H]) | 511.4 |
| C-H | CC(=O)Oc1cc([CH]c2ccccc2)no1 + hydrogen atom ([H]) | 353.7 |
| C-H | CC(=O)Oc1cc(Cc2[c]cccc2)no1 + hydrogen atom ([H]) | 471.7 |
| C-H | CC(=O)Oc1cc(Cc2c[c]ccc2)no1 + hydrogen atom ([H]) | 471.3 |
| C-H | CC(=O)Oc1cc(Cc2cc[c]cc2)no1 + hydrogen atom ([H]) | 472.6 |

CN=C(CC=O)C(F)(F)F:

| bond | radicals formed | bond dissociation enthalpy (kJ/mol) |
| --- | --- | --- |
| C-N | methyl radical ([CH3]) + [N]=C(CC=O)C(F)(F)F | 322.0 |
| C-C | CN=[C]C(F)(F)F + [CH2]C=O | 340.0 |
| C-C | [CH2]C(=NC)C(F)(F)F + formyl radical ([CH]=O) | 300.7 |
| C-C | CN=[C]CC=O + F[C](F)F | 377.6 |
| C-F | CN=C(CC=O)[C](F)F + fluorine atom ([F]) | 490.9 |
| C-H | [CH2]N=C(CC=O)C(F)(F)F + hydrogen atom ([H]) | 368.9 |
| C-H | CN=C([CH]C=O)C(F)(F)F + hydrogen atom ([H]) | 383.9 |
| C-H | CN=C(C[C]=O)C(F)(F)F + hydrogen atom ([H]) | 379.4 |

O=C(O)CCOC(=O)Cc1ccc(F)cc1:

| bond | radicals formed | bond dissociation enthalpy (kJ/mol) |
| --- | --- | --- |
| C-O | O=[C]CCOC(=O)Cc1ccc(F)cc1 + hydroxyl radical ([OH]) | 461.7 |
| C-C | O=[C]O + [CH2]COC(=O)Cc1ccc(F)cc1 | 396.6 |
| C-C | [CH2]C(=O)O + [CH2]OC(=O)Cc1ccc(F)cc1 | 364.7 |
| C-O | [CH2]CC(=O)O + [O]C(=O)Cc1ccc(F)cc1 | 378.3 |
| C-O | [O]CCC(=O)O + O=[C]Cc1ccc(F)cc1 | 424.9 |
| C-C | O=[C]OCCC(=O)O + [CH2]c1ccc(F)cc1 | 345.4 |
| C-C | [CH2]C(=O)OCCC(=O)O + Fc1cc[c]cc1 | 420.4 |
| C-F | O=C(O)CCOC(=O)Cc1cc[c]cc1 + fluorine atom ([F]) | 529.0 |
| O-H | [O]C(=O)CCOC(=O)Cc1ccc(F)cc1 + hydrogen atom ([H]) | 461.7 |
| C-H | O=C(O)[CH]COC(=O)Cc1ccc(F)cc1 + hydrogen atom ([H]) | 407.1 |
| C-H | O=C(O)C[CH]OC(=O)Cc1ccc(F)cc1 + hydrogen atom ([H]) | 417.0 |
| C-H | O=C(O)CCOC(=O)[CH]c1ccc(F)cc1 + hydrogen atom ([H]) | 356.9 |
| C-H | O=C(O)CCOC(=O)Cc1[c]cc(F)cc1 + hydrogen atom ([H]) | 474.4 |
| C-H | O=C(O)CCOC(=O)Cc1c[c]c(F)cc1 + hydrogen atom ([H]) | 482.1 |

C=CN(C(=O)c1ccc2ccccc2c1OCC)c1nnn[nH]1:

| bond | radicals formed | bond dissociation enthalpy (kJ/mol) |
| --- | --- | --- |
| C-N | vinyl radical ([CH]=C) + CCOc1c(C(=O)[N]c2nnn[nH]2)ccc2ccccc12 | 398.7 |
| C-N | C=C[N]c1nnn[nH]1 + CCOc1c([C]=O)ccc2ccccc12 | 305.3 |
| C-C | C=CN([C]=O)c1nnn[nH]1 + CCOc1[c]ccc2ccccc12 | 417.2 |
| C-O | C=CN(C(=O)c1[c]c2ccccc2cc1)c1nnn[nH]1 + CC[O] | 420.2 |
| C-O | C=CN(C(=O)c1ccc2ccccc2c1[O])c1nnn[nH]1 + ethyl radical ([CH2]C) | 253.3 |
| C-C | [CH2]Oc1c(C(=O)N(C=C)c2nnn[nH]2)ccc2ccccc12 + methyl radical ([CH3]) | 373.6 |
| C-N | C=C[N]C(=O)c1ccc2ccccc2c1OCC + [c]1nnn[nH]1 | 424.4 |
| C-H | [CH]=CN(C(=O)c1ccc2ccccc2c1OCC)c1nnn[nH]1 + hydrogen atom ([H]) | 470.7 |
| C-H | C=[C]N(C(=O)c1ccc2ccccc2c1OCC)c1nnn[nH]1 + hydrogen atom ([H]) | 459.6 |
| C-H | C=CN(C(=O)c1[c]cc2ccccc2c1OCC)c1nnn[nH]1 + hydrogen atom ([H]) | 478.2 |
| C-H | C=CN(C(=O)c1c[c]c2ccccc2c1OCC)c1nnn[nH]1 + hydrogen atom ([H]) | 476.8 |
| C-H | C=CN(C(=O)c1ccc2[c]cccc2c1OCC)c1nnn[nH]1 + hydrogen atom ([H]) | 474.7 |
| C-H | C=CN(C(=O)c1ccc2c[c]ccc2c1OCC)c1nnn[nH]1 + hydrogen atom ([H]) | 472.7 |
| C-H | C=CN(C(=O)c1ccc2cc[c]cc2c1OCC)c1nnn[nH]1 + hydrogen atom ([H]) | 472.9 |
| C-H | C=CN(C(=O)c1ccc2ccc[c]c2c1OCC)c1nnn[nH]1 + hydrogen atom ([H]) | 476.4 |
| C-H | C=CN(C(=O)c1ccc2ccccc2c1O[CH]C)c1nnn[nH]1 + hydrogen atom ([H]) | 397.3 |
| C-H | [CH2]COc1c(C(=O)N(C=C)c2nnn[nH]2)ccc2ccccc12 + hydrogen atom ([H]) | 430.7 |
| N-H | C=CN(C(=O)c1ccc2ccccc2c1OCC)C1=NN=N[N]1 + hydrogen atom ([H]) | 424.2 |

CCC(CCNC(C)=O)CC(F)(F)F:

| bond | radicals formed | bond dissociation enthalpy (kJ/mol) |
| --- | --- | --- |
| C-C | methyl radical ([CH3]) + [CH2]C(CCNC(C)=O)CC(F)(F)F | 373.3 |
| C-C | ethyl radical ([CH2]C) + CC(=O)NCC[CH]CC(F)(F)F | 358.1 |
| C-C | CC[CH]CC(F)(F)F + [CH2]CNC(C)=O | 368.5 |
| C-C | [CH2]C(CC)CC(F)(F)F + [CH2]NC(C)=O | 350.0 |
| C-N | [CH2]CC(CC)CC(F)(F)F + CC([NH])=O | 402.6 |
| C-N | CCC(CC[NH])CC(F)(F)F + acetyl radical (C[C]=O) | 407.1 |
| C-C | CCC(CCN[C]=O)CC(F)(F)F + methyl radical ([CH3]) | 370.2 |
| C-C | CC[CH]CCNC(C)=O + [CH2]C(F)(F)F | 380.3 |
| C-C | [CH2]C(CC)CCNC(C)=O + F[C](F)F | 421.5 |
| C-F | CCC(CCNC(C)=O)C[C](F)F + fluorine atom ([F]) | 533.9 |
| C-H | [CH2]CC(CCNC(C)=O)CC(F)(F)F + hydrogen atom ([H]) | 422.6 |
| C-H | C[CH]C(CCNC(C)=O)CC(F)(F)F + hydrogen atom ([H]) | 410.2 |
| C-H | CC[C](CCNC(C)=O)CC(F)(F)F + hydrogen atom ([H]) | 401.7 |
| C-H | CCC([CH]CNC(C)=O)CC(F)(F)F + hydrogen atom ([H]) | 415.8 |
| C-H | CCC(C[CH]NC(C)=O)CC(F)(F)F + hydrogen atom ([H]) | 385.7 |
| N-H | CCC(CC[N]C(C)=O)CC(F)(F)F + hydrogen atom ([H]) | 449.2 |
| C-H | [CH2]C(=O)NCCC(CC)CC(F)(F)F + hydrogen atom ([H]) | 411.8 |
| C-H | CCC([CH]C(F)(F)F)CCNC(C)=O + hydrogen atom ([H]) | 415.1 |

C=CN1CCC(NC(C)=O)CC1:

| bond | radicals formed | bond dissociation enthalpy (kJ/mol) |
| --- | --- | --- |
| C-N | vinyl radical ([CH]=C) + CC(=O)NC1CC[N]CC1 | 407.4 |
| C-N | C=CN1CC[CH]CC1 + CC([NH])=O | 405.1 |
| C-N | C=CN1CCC([NH])CC1 + acetyl radical (C[C]=O) | 405.9 |
| C-C | C=CN1CCC(N[C]=O)CC1 + methyl radical ([CH3]) | 369.3 |
| C-H | [CH]=CN1CCC(NC(C)=O)CC1 + hydrogen atom ([H]) | 469.6 |
| C-H | C=[C]N1CCC(NC(C)=O)CC1 + hydrogen atom ([H]) | 448.2 |
| C-H | C=CN1[CH]CC(NC(C)=O)CC1 + hydrogen atom ([H]) | 396.7 |
| C-H | C=CN1C[CH]C(NC(C)=O)CC1 + hydrogen atom ([H]) | 422.8 |
| C-H | C=CN1CC[C](NC(C)=O)CC1 + hydrogen atom ([H]) | 399.3 |
| N-H | C=CN1CCC([N]C(C)=O)CC1 + hydrogen atom ([H]) | 449.8 |
| C-H | [CH2]C(=O)NC1CCN(C=C)CC1 + hydrogen atom ([H]) | 411.8 |